Conformers of CC(=O)[C@H]1CCN(/C(C)=N/OC(F)(F)F)C[C@@H]1C=O, computed (gas phase, atoms numbered as in the SMILES, hydrogens last, ±0.4 kJ/mol):

| conformer | shape | ΔE (kJ/mol) |
| --- | --- | --- |
| 1 | C1-C2-C4-C5 101°; C6-N7-C8-C9 47°; C8-N10-O11-C12 176°; N10-O11-C12-F13 -61°; C16-C17-C18-O19 -126° | 0.0 |
| 2 | C1-C2-C4-C5 51°; C6-N7-C8-C9 179°; C8-N10-O11-C12 -178°; N10-O11-C12-F13 61°; C16-C17-C18-O19 -71° | 1.8 |
| 3 | C1-C2-C4-C5 -43°; C6-N7-C8-C9 -179°; C8-N10-O11-C12 -176°; N10-O11-C12-F13 180°; C16-C17-C18-O19 2° | 13.4 |
| 4 | C1-C2-C4-C5 57°; C6-N7-C8-C9 -31°; C8-N10-O11-C12 -177°; N10-O11-C12-F13 180°; C16-C17-C18-O19 -129° | 16.6 |